Computed conformers (isolated molecules, atoms numbered as in the SMILES, hydrogens last, ±0.1 kcal/mol)

C#C[C@H]1CCS[C@H]1S[C@@H]1CCCS[C@]2(S(N)(=O)=O)CNC[C@H]12

conformer	shape	energy above the lowest (kcal/mol)
1	S6-C7-S8-C9 176°; C7-S8-C9-C10 -166°; S13-C14-S15-N16 -48°; C14-S15-N16-H37 -75°	0.00
2	S6-C7-S8-C9 -168°; C7-S8-C9-C10 -101°; S13-C14-S15-N16 -55°; C14-S15-N16-H37 -72°	0.56
3	S6-C7-S8-C9 -67°; C7-S8-C9-C10 -91°; S13-C14-S15-N16 -59°; C14-S15-N16-H37 93°	1.02
4	S6-C7-S8-C9 57°; C7-S8-C9-C10 -110°; S13-C14-S15-N16 53°; C14-S15-N16-H37 -66°	2.02
5	S6-C7-S8-C9 174°; C7-S8-C9-C10 179°; S13-C14-S15-N16 64°; C14-S15-N16-H37 -109°	4.64

CS(=O)(=O)c1cc(C(F)F)cc2cncnc12

conformer	shape	energy above the lowest (kcal/mol)
1	C1-S2-C5-C6 123°; C6-C7-C8-F9 -175°	0.00
2	C1-S2-C5-C6 -124°; C6-C7-C8-F9 -175°	0.30
3	C1-S2-C5-C6 0°; C6-C7-C8-F9 -164°	6.07

C=CO[C@H](/C=C\CCl)CC(C)=O

conformer	shape	energy above the lowest (kcal/mol)
1	C1-C2-O3-C4 1°; C2-O3-C4-C5 -161°; O3-C4-C5-C6 135°; C5-C6-C7-Cl8 -123°; O3-C4-C9-C10 -167°	0.00
2	C1-C2-O3-C4 1°; C2-O3-C4-C5 -74°; O3-C4-C5-C6 147°; C5-C6-C7-Cl8 -111°; O3-C4-C9-C10 -63°	0.20
3	C1-C2-O3-C4 3°; C2-O3-C4-C5 -72°; O3-C4-C5-C6 -49°; C5-C6-C7-Cl8 -108°; O3-C4-C9-C10 -173°	0.27
4	C1-C2-O3-C4 2°; C2-O3-C4-C5 -76°; O3-C4-C5-C6 146°; C5-C6-C7-Cl8 -111°; O3-C4-C9-C10 -55°	1.05
5	C1-C2-O3-C4 1°; C2-O3-C4-C5 -75°; O3-C4-C5-C6 145°; C5-C6-C7-Cl8 -112°; O3-C4-C9-C10 61°	1.66